Electron affinities of radicals (calculated, isolated molecules, 298.15 K, ±0.02 eV)

| radical | anion | electron affinity (eV) |
| --- | --- | --- |
| [CH2]C(=O)OC(C=C)C(C)C | C=CC(OC([CH2-])=O)C(C)C | 1.885 |
| O=C([CH]C(F)F)SCB(O)O | O=C([CH-]C(F)F)SCB(O)O | 3.035 |
| [O]B(O)CSC(=O)CC(F)F | O=C(CC(F)F)SCB([O-])O | 3.575 |
| CON1CCC([NH])C1 | CON1CCC([NH-])C1 | 0.975 |
| [CH2]C(=O)CC=CC(=O)CO | [CH2-]C(=O)CC=CC(=O)CO | 2.457 |
| CC(=O)[CH]C=CC(=O)CO | CC(=O)[CH-]C=CC(=O)CO | 2.839 |
| CC(=O)CC=CC(=O)[CH]O | CC(=O)CC=CC(=O)[CH-]O | 2.070 |
| CC(=O)CC=CC(=O)C[O] | CC(=O)CC=CC(=O)C[O-] | 2.632 |
| O=C([N]CC(F)(F)F)OCCc1ccccc1 | O=C([N-]CC(F)(F)F)OCCc1ccccc1 | 3.373 |
| C#Cc1cnc(C[O])cn1 | C#Cc1cnc(C[O-])cn1 | 2.528 |
| [NH]C(=O)NOc1ccccc1 | [NH-]C(=O)NOc1ccccc1 | 3.200 |
| NC(=O)[N]Oc1ccccc1 | NC(=O)[N-]Oc1ccccc1 | 2.454 |
| [CH2]C(=O)NCN(C)C(=O)CCN | [CH2-]C(=O)NCN(C)C(=O)CCN | 1.860 |
| CC(=O)[N]CN(C)C(=O)CCN | CC(=O)[N-]CN(C)C(=O)CCN | 3.194 |
| CC(=O)NCN(C)C(=O)[CH]CN | CC(=O)NCN(C)C(=O)[CH-]CN | 2.017 |